Calculated electron affinities of radicals (gas phase, 298.15 K, ±0.5 kcal/mol)

radical: anion, electron affinity (kcal/mol)
[NH]CC1COC(N)C1: [NH-]CC1COC(N)C1, 30.2
[NH]CC1COC(O)C1: [NH-]CC1COC(O)C1, 23.6
NCC1COC([O])C1: NCC1COC([O-])C1, 55.1
[NH]CC1COC(OS(=O)(=O)O)C1: [NH-]CC1COC(OS(=O)(=O)O)C1, 34.9
NCC1COC(OS([O])(=O)=O)C1: NCC1COC(OS(=O)(=O)[O-])C1, 114.5